Electron affinities of radicals, computed (gas phase, 298.15 K, from a machine-learned potential, ±0.6 kcal/mol)

radical	anion	electron affinity (kcal/mol)
CC(=O)NN1CCC([NH])CC1	CC(=O)NN1CCC([NH-])CC1	28.8
[CH2]C(=O)NN1CCC(c2ccccc2)CC1	[CH2-]C(=O)NN1CCC(c2ccccc2)CC1	39.7
[CH2]C(=O)NN1CCC(C2CC2)CC1	[CH2-]C(=O)NN1CCC(C2CC2)CC1	39.8
[CH2]C(=O)NN1CCC(OC(C)=O)CC1	[CH2-]C(=O)NN1CCC(OC(C)=O)CC1	40.2
[CH2]C(=O)NN1CCC(Cc2ccccc2)CC1	[CH2-]C(=O)NN1CCC(Cc2ccccc2)CC1	40.3
[CH2]C(=O)NN1CCC(CO)CC1	[CH2-]C(=O)NN1CCC(CO)CC1	40.3
[CH2]C(=O)NN1CCC(N)CC1	[CH2-]C(=O)NN1CCC(N)CC1	40.7
[CH2]C(=O)NN1CCC(O)CC1	[CH2-]C(=O)NN1CCC(O)CC1	40.9
[CH2]C(=O)OC1CCN(C(C)C)CC1	[CH2-]C(=O)OC1CCN(C(C)C)CC1	41.0
[CH2]C(=O)OC1CCN(C)CC1	[CH2-]C(=O)OC1CCN(C)CC1	41.3
[CH2]C(=O)OC1CCN(C(C)(C)C)CC1	[CH2-]C(=O)OC1CCN(C(C)(C)C)CC1	41.8
CC(=O)[N]N1CCC(CO)CC1	CC(=O)[N-]N1CCC(CO)CC1	42.8
CC(=O)[N]N1CCC(C2CC2)CC1	CC(=O)[N-]N1CCC(C2CC2)CC1	43.1
CC(=O)[N]N1CCC(N)CC1	CC(=O)[N-]N1CCC(N)CC1	44.3
CC(=O)[N]N1CCC(c2ccccc2)CC1	CC(=O)[N-]N1CCC(c2ccccc2)CC1	44.8
CC(=O)[N]N1CCC(Cc2ccccc2)CC1	CC(=O)[N-]N1CCC(Cc2ccccc2)CC1	44.9
CC(=O)[N]N1CCC(O)CC1	CC(=O)[N-]N1CCC(O)CC1	45.5
[CH2]C(=O)OC1CCN(C(N)=O)CC1	[CH2-]C(=O)OC1CCN(C(N)=O)CC1	45.8
CC(=O)[N]N1CCC(OC(C)=O)CC1	CC(=O)[N-]N1CCC(OC(C)=O)CC1	46.8
[CH2]C(=O)OC1CCN(Br)CC1	[CH2-]C(=O)OC1CCN(Br)CC1	46.9
CC(=O)NN1CCC(C[O])CC1	CC(=O)NN1CCC(C[O-])CC1	51.7
CC(=O)NN1CCC([O])CC1	CC(=O)NN1CCC([O-])CC1	56.8
CC(=O)OC1CCN(C([NH])=O)CC1	CC(=O)OC1CCN(C([NH-])=O)CC1	64.6